# Calculated bond dissociation enthalpies (isolated molecules, 298.15 K, ±0.02 eV)

## O=CN1CC(Cc2ccccc2)CC1=O

| bond | radicals formed | bond dissociation enthalpy (eV) |
| --- | --- | --- |
| C-C | O=CN1C[CH]CC1=O + [CH2]c1ccccc1 | 3.314 |
| C-H | O=CN1CC([CH]c2ccccc2)CC1=O + [H] | 3.871 |
| C-H | O=CN1[CH]C(Cc2ccccc2)CC1=O + [H] | 4.086 |
| C-H | O=CN1CC(Cc2ccccc2)[CH]C1=O + [H] | 4.098 |
| C-H | O=CN1C[C](Cc2ccccc2)CC1=O + [H] | 4.190 |
| C-H | O=[C]N1CC(Cc2ccccc2)CC1=O + [H] | 4.209 |
| C-N | [CH]=O + O=C1CC(Cc2ccccc2)C[N]1 | 4.395 |
| C-C | [CH2]C1CC(=O)N(C=O)C1 + [c]1ccccc1 | 4.492 |
| C-H | O=CN1CC(Cc2[c]cccc2)CC1=O + [H] | 4.863 |
| C-H | O=CN1CC(Cc2c[c]ccc2)CC1=O + [H] | 4.894 |
| C-H | O=CN1CC(Cc2cc[c]cc2)CC1=O + [H] | 4.904 |

## NC(=O)C1CC(C=O)OC1=O

| bond | radicals formed | bond dissociation enthalpy (eV) |
| --- | --- | --- |
| C-C | NC(=O)C1C[CH]OC1=O + [CH]=O | 3.438 |
| C-C | N[C]=O + O=CC1C[CH]C(=O)O1 | 3.613 |
| C-H | NC(=O)C1C[C](C=O)OC1=O + [H] | 3.666 |
| C-H | NC(=O)[C]1CC(C=O)OC1=O + [H] | 3.893 |
| C-H | NC(=O)C1CC([C]=O)OC1=O + [H] | 3.911 |
| C-H | NC(=O)C1[CH]C(C=O)OC1=O + [H] | 4.314 |
| C-N | [NH2] + O=[C]C1CC(C=O)OC1=O | 4.521 |
| N-H | [NH]C(=O)C1CC(C=O)OC1=O + [H] | 4.991 |

## O=P(O)(O)c1cccc(CO)c1

| bond | radicals formed | bond dissociation enthalpy (eV) |
| --- | --- | --- |
| C-O | [CH2]c1cccc(P(=O)(O)O)c1 + [OH] | 3.539 |
| C-H | O=P(O)(O)c1cccc([CH]O)c1 + [H] | 3.586 |
| C-C | O=P(O)(O)c1c[c]ccc1 + [CH2]O | 4.310 |
| C-P | O=[P](O)O + OCc1c[c]ccc1 | 4.454 |
| O-H | [O]Cc1cccc(P(=O)(O)O)c1 + [H] | 4.548 |
| C-H | O=P(O)(O)c1c[c]cc(CO)c1 + [H] | 4.894 |
| C-H | O=P(O)(O)c1[c]ccc(CO)c1 + [H] | 4.921 |
| C-H | O=P(O)(O)c1cc[c]c(CO)c1 + [H] | 4.924 |
| C-H | O=P(O)(O)c1[c]c(CO)ccc1 + [H] | 4.949 |
| O-H | [O]P(=O)(O)c1cccc(CO)c1 + [H] | 4.967 |
| O-P | O=[P](O)c1cccc(CO)c1 + [OH] | 5.203 |

## C=CC=C(OC)C(=O)c1ccco1

| bond | radicals formed | bond dissociation enthalpy (eV) |
| --- | --- | --- |
| C-O | C=CC=C([O])C(=O)c1ccco1 + [CH3] | 2.251 |
| C-C | C=CC=[C]OC + O=[C]c1ccco1 | 4.030 |
| C-H | C=[C]C=C(OC)C(=O)c1ccco1 + [H] | 4.137 |
| C-O | C=CC=[C]C(=O)c1ccco1 + C[O] | 4.199 |
| C-H | [CH2]OC(=CC=C)C(=O)c1ccco1 + [H] | 4.236 |
| C-H | C=C[C]=C(OC)C(=O)c1ccco1 + [H] | 4.474 |
| C-C | C=CC=C([C]=O)OC + [c]1ccco1 | 4.508 |
| C-H | [CH]=CC=C(OC)C(=O)c1ccco1 + [H] | 4.851 |
| C-C | [CH]=C + [CH]=C(OC)C(=O)c1ccco1 | 5.034 |
| C-H | C=CC=C(OC)C(=O)c1[c]cco1 + [H] | 5.179 |
| C-H | C=CC=C(OC)C(=O)c1cc[c]o1 + [H] | 5.188 |
| C-H | C=CC=C(OC)C(=O)c1c[c]co1 + [H] | 5.210 |

## CN(C)c1cc([N+](=O)[O-])ccn1

| bond | radicals formed | bond dissociation enthalpy (eV) |
| --- | --- | --- |
| C-N | CN(C)c1c[c]ccn1 + O=[N+][O-] | 3.114 |
| C-N | [CH3] + C[N]c1cc([N+](=O)[O-])ccn1 | 3.305 |
| C-H | [CH2]N(C)c1cc([N+](=O)[O-])ccn1 + [H] | 3.944 |
| C-N | C[N]C + O=[N+]([O-])c1c[c]ncc1 | 4.280 |
| C-H | CN(C)c1cc([N+](=O)[O-])c[c]n1 + [H] | 4.662 |
| C-H | CN(C)c1[c]c([N+](=O)[O-])ccn1 + [H] | 4.944 |
| C-H | CN(C)c1cc([N+](=O)[O-])[c]cn1 + [H] | 5.094 |

## NCCC=CC[N+](=O)[O-]

| bond | radicals formed | bond dissociation enthalpy (eV) |
| --- | --- | --- |
| C-N | [CH2]C=CCCN + O=[N+][O-] | 2.035 |
| C-C | [CH2]N + [CH2]C=CC[N+](=O)[O-] | 2.986 |
| C-H | NCCC=C[CH][N+](=O)[O-] + [H] | 3.642 |
| C-N | [NH2] + [CH2]CC=CC[N+](=O)[O-] | 3.763 |
| C-H | NC[CH]C=CC[N+](=O)[O-] + [H] | 3.764 |
| C-H | N[CH]CC=CC[N+](=O)[O-] + [H] | 4.003 |
| N-H | [NH]CCC=CC[N+](=O)[O-] + [H] | 4.383 |
| C-C | [CH]=CCCN + [CH2][N+](=O)[O-] | 4.409 |
| C-C | [CH2]CN + [CH]=CC[N+](=O)[O-] | 4.480 |
| C-H | NCC[C]=CC[N+](=O)[O-] + [H] | 4.680 |
| C-H | NCCC=[C]C[N+](=O)[O-] + [H] | 4.773 |

## FC12CCCCC1CCC2

| bond | radicals formed | bond dissociation enthalpy (eV) |
| --- | --- | --- |
| C-H | FC12CCCC[C]1CCC2 + [H] | 4.125 |
| C-H | FC12C[CH]CC1CCCC2 + [H] | 4.186 |
| C-H | FC12[CH]CCC1CCCC2 + [H] | 4.229 |
| C-H | FC12CC[CH]C1CCCC2 + [H] | 4.236 |
| C-H | FC12C[CH]CCC1CCC2 + [H] | 4.283 |
| C-H | FC12CCC[CH]C1CCC2 + [H] | 4.286 |
| C-H | FC12CC[CH]CC1CCC2 + [H] | 4.301 |
| C-H | FC12[CH]CCCC1CCC2 + [H] | 4.315 |
| C-F | [F] + C1CCC2CCC[C]2C1 | 4.969 |

## CCc1c[nH]c2cc(F)ccc12

| bond | radicals formed | bond dissociation enthalpy (eV) |
| --- | --- | --- |
| C-C | [CH3] + [CH2]c1c[nH]c2cc(F)ccc12 | 3.332 |
| C-H | C[CH]c1c[nH]c2cc(F)ccc12 + [H] | 3.768 |
| N-H | CCC1=C[N]c2cc(F)ccc21 + [H] | 3.885 |
| C-H | [CH2]Cc1c[nH]c2cc(F)ccc12 + [H] | 4.397 |
| C-C | [CH2]C + Fc1ccc2[c]c[nH]c2c1 | 4.748 |
| C-H | CCc1c[nH]c2cc(F)c[c]c12 + [H] | 4.908 |
| C-H | CCc1c[nH]c2cc(F)[c]cc12 + [H] | 5.003 |
| C-H | CCc1c[nH]c2[c]c(F)ccc12 + [H] | 5.032 |
| C-H | CCc1[c][nH]c2cc(F)ccc12 + [H] | 5.174 |
| C-F | CCc1c[nH]c2c[c]ccc12 + [F] | 5.482 |